Conformers, computed (gas phase, atoms numbered as in the SMILES, hydrogens last, ±0.4 kJ/mol)

**COC/C=C(\C1CC1)[C@@H]1CO1**

{"conformer": "1", "shape": "C1-O2-C3-C4 177°; O2-C3-C4-C5 104°; C4-C5-C6-C7 -45°; C4-C5-C9-C10 70°", "energy_above_the_lowest_kj_per_mol": 0.00}
{"conformer": "2", "shape": "C1-O2-C3-C4 -71°; O2-C3-C4-C5 133°; C4-C5-C6-C7 -74°; C4-C5-C9-C10 73°", "energy_above_the_lowest_kj_per_mol": 2.44}
{"conformer": "3", "shape": "C1-O2-C3-C4 -65°; O2-C3-C4-C5 -62°; C4-C5-C6-C7 -154°; C4-C5-C9-C10 70°", "energy_above_the_lowest_kj_per_mol": 2.60}
{"conformer": "4", "shape": "C1-O2-C3-C4 -178°; O2-C3-C4-C5 -124°; C4-C5-C6-C7 -68°; C4-C5-C9-C10 72°", "energy_above_the_lowest_kj_per_mol": 4.89}
{"conformer": "5", "shape": "C1-O2-C3-C4 -176°; O2-C3-C4-C5 -128°; C4-C5-C6-C7 -109°; C4-C5-C9-C10 83°", "energy_above_the_lowest_kj_per_mol": 4.95}

**COC/C=C(/C1CC1)[S@@](C)=O**

{"conformer": "1", "shape": "C1-O2-C3-C4 177°; O2-C3-C4-C5 -66°; C4-C5-C6-C7 -3°; C4-C5-S9-C10 104°", "energy_above_the_lowest_kj_per_mol": 0.00}
{"conformer": "2", "shape": "C1-O2-C3-C4 -72°; O2-C3-C4-C5 127°; C4-C5-C6-C7 -6°; C4-C5-S9-C10 109°", "energy_above_the_lowest_kj_per_mol": 2.97}
{"conformer": "3", "shape": "C1-O2-C3-C4 177°; O2-C3-C4-C5 -69°; C4-C5-C6-C7 83°; C4-C5-S9-C10 99°", "energy_above_the_lowest_kj_per_mol": 4.41}
{"conformer": "4", "shape": "C1-O2-C3-C4 -72°; O2-C3-C4-C5 135°; C4-C5-C6-C7 91°; C4-C5-S9-C10 99°", "energy_above_the_lowest_kj_per_mol": 7.41}
{"conformer": "5", "shape": "C1-O2-C3-C4 178°; O2-C3-C4-C5 139°; C4-C5-C6-C7 85°; C4-C5-S9-C10 95°", "energy_above_the_lowest_kj_per_mol": 7.88}

**COC/C=C(\C1CCC1)C1CC1**

{"conformer": "1", "shape": "C1-O2-C3-C4 72°; O2-C3-C4-C5 -120°; C4-C5-C6-C7 142°; C4-C5-C10-C11 -23°", "energy_above_the_lowest_kj_per_mol": 0.00}
{"conformer": "2", "shape": "C1-O2-C3-C4 -71°; O2-C3-C4-C5 121°; C4-C5-C6-C7 89°; C4-C5-C10-C11 -96°", "energy_above_the_lowest_kj_per_mol": 1.04}
{"conformer": "3", "shape": "C1-O2-C3-C4 -70°; O2-C3-C4-C5 124°; C4-C5-C6-C7 167°; C4-C5-C10-C11 24°", "energy_above_the_lowest_kj_per_mol": 1.52}
{"conformer": "4", "shape": "C1-O2-C3-C4 -175°; O2-C3-C4-C5 -128°; C4-C5-C6-C7 169°; C4-C5-C10-C11 94°", "energy_above_the_lowest_kj_per_mol": 2.77}

**COC/C=C(/CN)C1CC1**

{"conformer": "1", "shape": "C1-O2-C3-C4 -178°; O2-C3-C4-C5 -105°; C4-C5-C6-N7 114°; C5-C6-N7-H19 -68°; C4-C5-C8-C9 42°", "energy_above_the_lowest_kj_per_mol": 0.00}
{"conformer": "2", "shape": "C1-O2-C3-C4 179°; O2-C3-C4-C5 142°; C4-C5-C6-N7 120°; C5-C6-N7-H19 -54°; C4-C5-C8-C9 51°", "energy_above_the_lowest_kj_per_mol": 1.07}
{"conformer": "3", "shape": "C1-O2-C3-C4 -72°; O2-C3-C4-C5 122°; C4-C5-C6-N7 121°; C5-C6-N7-H19 -55°; C4-C5-C8-C9 59°", "energy_above_the_lowest_kj_per_mol": 1.23}
{"conformer": "4", "shape": "C1-O2-C3-C4 -73°; O2-C3-C4-C5 135°; C4-C5-C6-N7 1°; C5-C6-N7-H19 60°; C4-C5-C8-C9 -127°", "energy_above_the_lowest_kj_per_mol": 1.62}
{"conformer": "5", "shape": "C1-O2-C3-C4 178°; O2-C3-C4-C5 143°; C4-C5-C6-N7 116°; C5-C6-N7-H19 174°; C4-C5-C8-C9 113°", "energy_above_the_lowest_kj_per_mol": 1.78}